Relaxed molecules: computed positions (bohr); atoms in no particular order

atom x y z
C1 1.962 1.673 -4.124
H2 -5.075 -3.309 -0.625
H3 3.414 2.372 3.504
H4 -0.839 4.522 3.492
H5 -3.565 -6.323 0.209
H6 0.963 3.308 -4.899
C7 1.437 1.083 0.275
C8 -3.467 -4.281 0.186
C9 2.855 2.217 -1.483
H10 4.418 3.467 -1.061
H11 1.890 -0.551 3.917
H12 -2.304 1.554 3.963
C13 -1.011 -3.015 0.191
C14 -0.659 -0.440 -0.948
C15 -0.585 2.637 4.284
H16 3.497 1.239 -5.426
H17 -0.322 2.822 6.316
H18 0.670 -4.193 0.236
O19 -2.493 -3.165 2.450
H20 1.229 -2.332 -4.013
H21 -2.458 0.570 -0.752
H22 -1.419 -0.602 -5.036
C23 1.689 1.327 3.078
C24 0.173 -0.581 -3.733

SMILES: CCC1=CCC[C@H]1[C@@H]1CO1

---

atom x y z
H1 3.002 -1.217 0.376
C2 1.622 -2.666 0.858
H3 2.456 -4.490 0.353
H4 -0.317 -2.570 -2.696
N5 -0.213 6.561 -2.059
N6 1.043 -2.437 3.552
C7 -0.757 -2.268 -0.707
H8 -2.160 -3.683 -0.168
C9 -0.395 2.394 -1.584
N10 -1.441 4.824 -1.036
N11 0.784 8.231 -2.907
C12 -1.905 0.339 -0.345
H13 -3.811 0.446 -1.130
H14 2.652 -2.392 4.581
H15 -2.069 0.790 1.658
O16 1.444 2.104 -2.895
H17 0.059 -3.965 4.150

SMILES: [N-]=[N+]=NC(=O)CCCN